Geometry, calculated (gas phase, Å, at the energy minimum):

COC(=O)CC(=O)/N=C\O, C5H7NO4:

17
C5H7NO4
O -3.396 0.157 -1.342
H -2.782 -0.433 -0.833
O 1.110 -0.080 2.137
H 1.034 1.401 -0.717
H -3.338 2.044 -2.009
N -1.594 1.616 -1.025
C 1.152 0.028 0.941
C -0.897 0.636 -0.328
H 3.137 -1.550 1.554
C 0.452 1.103 0.154
C -2.767 1.300 -1.465
O -1.301 -0.501 -0.104
H 0.304 1.979 0.781
C 2.437 -1.908 0.805
H 1.678 -2.518 1.286
H 2.951 -2.469 0.033
O 1.821 -0.803 0.132

Rotational constants (GHz): 3.509, 0.651, 0.615

COc1ccc(-n2ccc(=O)cc2)cc1, C12H11NO2:

26
C12H11NO2
N 1.335 0.379 0.837
H -2.967 -1.185 1.119
O 4.905 1.480 2.479
C 2.541 1.580 2.509
C 3.830 1.147 1.985
C -3.785 -1.060 -2.722
H -4.796 -1.417 -2.880
H 2.417 -0.724 -0.547
H -1.440 -0.182 -2.754
C -0.102 0.107 -1.112
C 2.519 -0.064 0.301
H -3.083 -1.707 -3.251
C 0.090 0.005 0.257
C -1.315 -0.269 -1.686
H 4.626 -0.101 0.373
C -2.349 -0.727 -0.874
H 0.414 1.530 2.296
O -3.569 -1.110 -1.324
H -3.696 -0.040 -3.099
C 1.377 1.198 1.937
H 0.689 0.496 -1.738
C 3.720 0.281 0.818
C -0.944 -0.464 1.067
H 2.529 2.234 3.368
C -2.157 -0.817 0.507
H -0.788 -0.568 2.132

Rotational constants (GHz): 2.616, 0.247, 0.232

CC/C=C/C=C/C=C/c1ccccc1, C14H16:

30
C14H16
H -0.384 0.638 1.817
C -2.880 -3.676 -2.400
C 0.689 0.277 0.046
C 1.415 4.863 3.717
C -1.249 -3.853 -4.156
H 0.874 -1.045 -2.252
C -0.018 -1.308 -1.691
C 1.207 2.481 2.969
C 1.400 1.870 1.790
H 1.569 0.525 -0.539
H -0.910 -4.290 -5.085
H 1.074 5.241 2.754
H 2.992 3.626 2.911
H -1.091 -0.941 0.091
C 0.497 0.887 1.234
H 2.472 3.178 4.526
C -0.472 -2.891 -3.521
H -3.065 -4.999 -4.085
C -2.103 -2.716 -1.768
H 2.085 5.601 4.157
H -2.453 -2.280 -0.843
H 0.469 -2.585 -3.960
H -3.821 -3.976 -1.960
C 2.114 3.516 3.550
H 2.282 2.116 1.206
C -0.217 -0.701 -0.505
C -2.457 -4.251 -3.596
C -0.880 -2.308 -2.317
H 0.318 2.232 3.544
H 0.544 4.770 4.366

Rotational constants (GHz): 3.569, 0.158, 0.153